# Computed electron affinities of radicals (isolated molecules, 298.15 K, machine-learned potential, ±2 kJ/mol)

| radical | anion | electron affinity (kJ/mol) |
| --- | --- | --- |
| CC(=O)[C](F)Cl | CC(=O)[C-](F)Cl | 185.8 |
| C=C[CH]C(=O)OCOC | C=C[CH-]C(=O)OCOC | 188.0 |
| [NH]NC(=S)NC(F)(F)F | [NH-]NC(=S)NC(F)(F)F | 188.9 |
| [CH2]S(=O)CCO[N+](=O)[O-] | [CH2-]S(=O)CCO[N+](=O)[O-] | 213.1 |
| [CH2]C(=O)C=CP | [CH2-]C(=O)C=CP | 215.6 |
| [CH2]C(=O)C(F)Cl | [CH2-]C(=O)C(F)Cl | 233.8 |
| N=C(CC[O])CC(F)F | N=C(CC[O-])CC(F)F | 253.7 |
| N[N]C(=S)NC(F)(F)F | N[N-]C(=S)NC(F)(F)F | 258.6 |
| [O]B(O)CCC(S)Br | [O-]B(O)CCC(S)Br | 338.6 |
| NNC(=S)[N]C(F)(F)F | NNC(=S)[N-]C(F)(F)F | 343.9 |